**Bond strengths (calculated, isolated molecules, 298.15 K, from a machine-learned potential, ±0.5 kcal/mol)**

C#CC1CC(Cc2ccccc2)CCC1=O

bond,radicals formed,bond dissociation enthalpy (kcal/mol)
C-C,[C]#C + O=C1[CH]CC(Cc2ccccc2)CC1,115.0
C-C,C#CC1C[CH]CCC1=O + benzyl radical ([CH2]c1ccccc1),78.1
C-C,C#CC1CC([CH2])CCC1=O + phenyl radical ([c]1ccccc1),103.8
C-H,[C]#CC1CC(Cc2ccccc2)CCC1=O + hydrogen atom ([H]),133.2
C-H,C#C[C]1CC(Cc2ccccc2)CCC1=O + hydrogen atom ([H]),83.1
C-H,C#CC1[CH]C(Cc2ccccc2)CCC1=O + hydrogen atom ([H]),100.3
C-H,C#CC1C[C](Cc2ccccc2)CCC1=O + hydrogen atom ([H]),98.2
C-H,C#CC1CC([CH]c2ccccc2)CCC1=O + hydrogen atom ([H]),88.3
C-H,C#CC1CC(Cc2[c]cccc2)CCC1=O + hydrogen atom ([H]),112.5
C-H,C#CC1CC(Cc2c[c]ccc2)CCC1=O + hydrogen atom ([H]),112.5
C-H,C#CC1CC(Cc2cc[c]cc2)CCC1=O + hydrogen atom ([H]),113.0
C-H,C#CC1CC(Cc2ccccc2)[CH]CC1=O + hydrogen atom ([H]),99.2
C-H,C#CC1CC(Cc2ccccc2)C[CH]C1=O + hydrogen atom ([H]),92.0

C#CC1CC(Cl)CCC1=O

bond,radicals formed,bond dissociation enthalpy (kcal/mol)
C-C,[C]#C + O=C1[CH]CC(Cl)CC1,114.9
C-Cl,C#CC1C[CH]CCC1=O + chlorine atom ([Cl]),85.3
C-H,[C]#CC1CC(Cl)CCC1=O + hydrogen atom ([H]),133.5
C-H,C#C[C]1CC(Cl)CCC1=O + hydrogen atom ([H]),83.3
C-H,C#CC1[CH]C(Cl)CCC1=O + hydrogen atom ([H]),99.4
C-H,C#CC1C[C](Cl)CCC1=O + hydrogen atom ([H]),97.9
C-H,C#CC1CC(Cl)[CH]CC1=O + hydrogen atom ([H]),98.4
C-H,C#CC1CC(Cl)C[CH]C1=O + hydrogen atom ([H]),92.5

C#CC1CC(N(C)C)CCC1=O

bond,radicals formed,bond dissociation enthalpy (kcal/mol)
C-C,[C]#C + CN(C)C1C[CH]C(=O)CC1,114.9
C-N,C#CC1C[CH]CCC1=O + C[N]C,77.8
C-N,C#CC1CC([N]C)CCC1=O + methyl radical ([CH3]),76.7
C-H,[C]#CC1CC(N(C)C)CCC1=O + hydrogen atom ([H]),132.8
C-H,C#C[C]1CC(N(C)C)CCC1=O + hydrogen atom ([H]),82.3
C-H,C#CC1[CH]C(N(C)C)CCC1=O + hydrogen atom ([H]),100.1
C-H,C#CC1C[C](N(C)C)CCC1=O + hydrogen atom ([H]),92.5
C-H,C#CC1CC(N([CH2])C)CCC1=O + hydrogen atom ([H]),91.3
C-H,C#CC1CC(N(C)C)[CH]CC1=O + hydrogen atom ([H]),98.5
C-H,C#CC1CC(N(C)C)C[CH]C1=O + hydrogen atom ([H]),92.1

C#CC1CC(O)CCC1=O

bond,radicals formed,bond dissociation enthalpy (kcal/mol)
C-C,[C]#C + O=C1[CH]CC(O)CC1,114.8
C-O,C#CC1C[CH]CCC1=O + hydroxyl radical ([OH]),95.6
C-H,[C]#CC1CC(O)CCC1=O + hydrogen atom ([H]),133.3
C-H,C#C[C]1CC(O)CCC1=O + hydrogen atom ([H]),82.8
C-H,C#CC1[CH]C(O)CCC1=O + hydrogen atom ([H]),99.9
C-H,C#CC1C[C](O)CCC1=O + hydrogen atom ([H]),94.8
O-H,C#CC1CC([O])CCC1=O + hydrogen atom ([H]),106.6
C-H,C#CC1CC(O)[CH]CC1=O + hydrogen atom ([H]),99.5
C-H,C#CC1CC(O)C[CH]C1=O + hydrogen atom ([H]),92.6